Tautomers, calculated (gas phase, 298.15 K, ±1.7 kJ/mol)

| tautomer A | tautomer B | ΔH (A to B) (kJ/mol) | ΔG (A to B) (kJ/mol) |
| --- | --- | --- | --- |
| N=C(O)c1cc(Cl)on1 | NC(=O)c1cc(Cl)on1 | -56 | -58 |
| N=C(O)c1cc(F)on1 | NC(=O)c1cc(F)on1 | -57 | -58 |
| N=C(O)c1cc(OC(F)(F)F)on1 | NC(=O)c1cc(OC(F)(F)F)on1 | -54 | -56 |